**Calculated electron affinities of radicals (gas phase, 298.15 K, machine-learned potential, ±0.5 kcal/mol)**

| radical | anion | electron affinity (kcal/mol) |
| --- | --- | --- |
| COC1[C](C#N)CC1F | COC1[C-](C#N)CC1F | 45.0 |
| COC(=O)B[CH]S(C)(=O)=O | COC(=O)B[CH-]S(C)(=O)=O | 86.9 |